# Calculated conformers (gas phase, atoms numbered as in the SMILES, hydrogens last, ±0.1 kcal/mol)

## C=C[C@H](SC)S/C=C/S

| conformer | shape | ΔE (kcal/mol) |
| --- | --- | --- |
| 1 | C1-C2-C3-S4 14°; C2-C3-S4-C5 173°; C2-C3-S6-C7 64°; C3-S6-C7-C8 -131°; C7-C8-S9-H19 1° | 0.00 |
| 2 | C1-C2-C3-S4 -115°; C2-C3-S4-C5 73°; C2-C3-S6-C7 -174°; C3-S6-C7-C8 126°; C7-C8-S9-H19 -1° | 0.11 |
| 3 | C1-C2-C3-S4 -114°; C2-C3-S4-C5 73°; C2-C3-S6-C7 -172°; C3-S6-C7-C8 138°; C7-C8-S9-H19 150° | 0.23 |
| 4 | C1-C2-C3-S4 107°; C2-C3-S4-C5 160°; C2-C3-S6-C7 -71°; C3-S6-C7-C8 -124°; C7-C8-S9-H19 2° | 0.65 |
| 5 | C1-C2-C3-S4 20°; C2-C3-S4-C5 63°; C2-C3-S6-C7 63°; C3-S6-C7-C8 -118°; C7-C8-S9-H19 1° | 1.06 |

## C=C[C@H](SC)S/C=C\S

| conformer | shape | ΔE (kcal/mol) |
| --- | --- | --- |
| 1 | C1-C2-C3-S4 9°; C2-C3-S4-C5 173°; C2-C3-S6-C7 62°; C3-S6-C7-C8 -149°; C7-C8-S9-H19 8° | 0.00 |
| 2 | C1-C2-C3-S4 -125°; C2-C3-S4-C5 169°; C2-C3-S6-C7 -71°; C3-S6-C7-C8 -138°; C7-C8-S9-H19 5° | 0.02 |
| 3 | C1-C2-C3-S4 -112°; C2-C3-S4-C5 72°; C2-C3-S6-C7 -172°; C3-S6-C7-C8 145°; C7-C8-S9-H19 -8° | 0.27 |
| 4 | C1-C2-C3-S4 -114°; C2-C3-S4-C5 73°; C2-C3-S6-C7 -172°; C3-S6-C7-C8 138°; C7-C8-S9-H19 -6° | 0.27 |
| 5 | C1-C2-C3-S4 -8°; C2-C3-S4-C5 -70°; C2-C3-S6-C7 -171°; C3-S6-C7-C8 179°; C7-C8-S9-H19 4° | 1.04 |

## C=C[C@H](SC)S/C=C/[Si](C)(C)C

| conformer | shape | ΔE (kcal/mol) |
| --- | --- | --- |
| 1 | C1-C2-C3-S4 10°; C2-C3-S4-C5 174°; C2-C3-S6-C7 63°; C3-S6-C7-C8 -179°; C7-C8-Si9-C10 121° | 0.00 |
| 2 | C1-C2-C3-S4 -113°; C2-C3-S4-C5 71°; C2-C3-S6-C7 -173°; C3-S6-C7-C8 168°; C7-C8-Si9-C10 1° | 0.40 |
| 3 | C1-C2-C3-S4 -113°; C2-C3-S4-C5 -180°; C2-C3-S6-C7 67°; C3-S6-C7-C8 -163°; C7-C8-Si9-C10 -124° | 0.49 |
| 4 | C1-C2-C3-S4 -120°; C2-C3-S4-C5 66°; C2-C3-S6-C7 -64°; C3-S6-C7-C8 -170°; C7-C8-Si9-C10 116° | 1.03 |